Computed bonds broken and formed (gas phase, 298.15 K, bond dissociation enthalpies in kJ/mol, machine-learned potential, ±1.9 kJ/mol)

OCCC=CC1CC1 + Br → OC(Br)CC=CC1CC1 + [H][H]: ΔH 33.4 kJ/mol
  broken: C-H in OCCC=CC1CC1 399.3, Br-H in Br 364.7
  formed: C-Br in OC(Br)CC=CC1CC1 295.2, H-H in [H][H] 435.4

[N-]=[N+]=NC(=O)C=CBr + [H][H] → [N-]=[N+]=NC=O + C=CBr: ΔH -3.6 kJ/mol
  broken: C-C in [N-]=[N+]=NC(=O)C=CBr 418.9, H-H in [H][H] 435.4
  formed: C-H in [N-]=[N+]=NC=O 397.3, C-H in C=CBr 460.6

C=C(C)C=N + CCl → CC=N + C=C(C)Cl: ΔH 7.2 kJ/mol
  broken: C-C in C=C(C)C=N 424.6, C-Cl in CCl 349.7
  formed: C-C in CC=N 373.8, C-Cl in C=C(C)Cl 393.3

C=CC=N + Br → C=CC=NBr + [H][H]: ΔH 121.0 kJ/mol
  broken: N-H in C=CC=N 381.2, Br-H in Br 364.7
  formed: N-Br in C=CC=NBr 189.5, H-H in [H][H] 435.4